Isomers (computed, isolated molecules, 298.15 K)

**C8H12O (±0.19 kcal/mol)**

isomer: relative enthalpy (kcal/mol)
C=C[C@H]1CC[C@H](C=O)C1: 0.0
C=C[C@H]1CC[C@@H](C=O)C1: 0.0

**C14H21N (±0.7 kcal/mol)**

CC(C)[C@H]1CC[C@H](c2ccc(N)cc2)C1: 0.0
CC(C)(C)[C@H]1CC[C@H](c2ccncc2)C1: 4.9
CN(C)[C@@H]1CC[C@@H](c2ccccc2)CC1: 13.8
Cc1ccc([C@H]2CC[C@H](N(C)C)C2)cc1: 15.4
CN(C)[C@H]1CC[C@@H](Cc2ccccc2)C1: 16.9

**C17H17NO (±0.8 kcal/mol)**

CCOc1ccc2cc(C)c3ccccc3c2c1N: 0.0
O=Cc1cc2c(c(NCc3ccccc3)c1)CCC2: 10.4
O=C(Cc1ccc2ncccc2c1)[C@H]1CC[C@H]2C[C@H]21: 23.9
C#Cc1ccc2c(C(C)C)cc(C)cc2c1/C=N/O: 73.8
CC(C)c1noc2c1C[C@H](C#Cc1ccccc1)C2: 79.4

**C8H8ClNO2 (±0.5 kcal/mol)**

O=C(Cc1ccncc1)OCCl: 0.0
O=C(Cc1ccncc1)[C@H](O)Cl: 5.1
O=C(CCCl)/N=C/c1ccco1: 21.1
O=C(Cc1ccc(Cl)cc1)NO: 23.9

**C10H17N5O3 (±0.8 kcal/mol)**

Nc1ccn(C(=O)N[C@]2(CCO)NCCCO2)n1: 0.0
CC[C@H](/C=N/c1nnno1)O[C@@H]1CN[C@@H](OC)C1: 80.7
Cc1c(CNO/C=N\O)n[nH]c1C[C@H]1NCCO1: 89.5
ON[C@H]1CC[C@H]2CO[C@H](CNc3nnon3)[C@H]2C1: 95.2
C=C(NO)[C@H]1CCN[C@H](C#N)[C@@H]1N(O)C/C=N\O: 132.0

**C8H15NO2 (±0.2 kcal/mol)**

COC[C@H](C=O)/C=C/N(C)C: 0.0
COC[C@H](C=O)/C=C\N(C)C: 4.2